# Geometry (calculated, isolated molecules, Å, at the energy minimum)

23
C9H10N2OS
H -1.2739 -0.3643 -1.4757
H -2.0174 2.2472 -1.3352
H 2.1342 -3.4682 -0.9013
H -0.3685 0.2343 1.3636
C 2.1537 -2.3994 -0.7317
C 2.2711 0.2816 -0.3233
O 0.3770 2.8624 0.1074
C 1.0004 -1.7353 -0.3376
C -0.1737 0.3866 0.3022
N 3.3301 -1.7958 -0.9239
H -4.0808 0.2492 2.0571
H 2.3640 1.3481 -0.1733
N -1.4478 1.6478 -0.7604
H -2.3524 0.1316 2.4146
C 3.3680 -0.4783 -0.7174
S -2.9369 -0.5202 0.1526
C 1.0523 -0.3585 -0.1284
H 0.0781 -2.2840 -0.1955
C -0.2813 1.8749 -0.0811
H -2.9827 1.5002 1.4578
H 4.3261 -0.0009 -0.8770
C -3.0829 0.4380 1.6701
C -1.4568 0.2030 -0.5633
SMILES: CS[C@H]1NC(=O)[C@@H]1c1ccncc1

26
C8H14N2OSi
Si 0.6599 0.8185 -0.6780
N -2.2208 -4.0050 1.2747
H -1.6214 1.6098 -1.1873
H 2.7379 -0.5309 -0.8460
N -1.6090 -0.3571 1.8065
H 1.1133 0.4905 1.7224
C 0.2592 0.2545 1.0848
H 0.0707 -1.5698 2.3265
H -1.3909 0.0011 -1.8734
C -1.5046 -3.2030 0.8497
O -1.4214 1.9945 1.8485
C 1.4219 2.5045 -0.4784
C -0.6081 -2.1502 0.3724
H 2.3589 2.4545 0.0780
H -0.6732 1.3996 -2.6583
H 2.2217 0.0531 -2.4243
C -1.0289 0.8782 1.6403
C -0.4015 -1.1046 1.4600
C 1.8662 -0.3624 -1.4799
H 1.6314 2.9586 -1.4477
H -1.0474 -1.6948 -0.5136
H 1.4162 -1.3307 -1.7004
H 0.7408 3.1596 0.0664
C -0.9034 0.9579 -1.6871
H 0.3452 -2.5986 0.0937
H -2.4128 -0.6279 2.3505
SMILES: C[Si](C)(C)[C@H]1C(=O)N[C@H]1CC#N

26
C8H14N2OSi
H 1.8072 -0.8327 2.6071
H 0.7350 0.5015 -3.2301
C -1.0285 0.7285 1.9744
C 0.0496 1.1149 -1.2883
C -0.2850 -0.3108 -0.7710
H 0.3336 1.8173 -0.5024
N -1.3470 1.2390 -1.7025
H 2.1625 0.3093 1.3106
C 1.0360 1.1972 -2.4472
C 1.6839 -0.6438 1.5392
Si -0.1228 -0.6407 1.0845
H 2.2274 -1.4183 0.9970
H -2.0792 0.7552 1.6819
O -2.7873 -0.5355 -1.1169
H -1.9141 2.0594 -1.8466
H -1.9599 -2.2744 1.0767
C -0.9259 -2.2841 1.4234
N 3.4321 0.5840 -1.5892
H 0.1752 -1.1118 -1.3524
H -0.9879 0.5731 3.0536
C 2.3852 0.8606 -1.9942
H -0.5924 1.7081 1.7713
C -1.7188 0.0065 -1.2044
H -0.4053 -3.0928 0.9090
H -0.9221 -2.5101 2.4906
H 1.0483 2.2003 -2.8741
SMILES: C[Si](C)(C)[C@H]1C(=O)N[C@@H]1CC#N

35
C13H19NOSi
H -1.8992 0.0959 -0.1446
C -1.5728 3.2649 -1.4762
H 1.3432 2.6466 0.1355
C -1.5063 2.2600 -2.4360
H -0.0816 -0.3680 3.6860
H -1.0298 -2.9192 -0.3630
C 0.6176 1.5183 -1.5374
H -0.3708 0.6176 -3.2168
H -1.8603 -3.3140 1.1372
C -0.3140 -1.3483 3.2675
C -1.8269 -0.0158 0.9387
N 2.3824 -1.7440 -0.6311
C 1.7489 0.5282 -1.5259
H 2.8011 -2.4190 -1.2507
H 0.5059 -2.0230 3.5169
H 0.4541 -1.1873 -1.3723
H -1.2205 -1.7129 3.7527
C 2.2211 -1.7920 0.7318
H 1.4622 0.2289 1.1379
H 2.0697 0.3102 -2.5469
Si -0.5189 -1.2566 1.4190
C -0.9222 -2.9419 0.7228
O 2.7283 -2.4753 1.5838
H -2.4176 3.9383 -1.4523
C -0.5435 3.4015 -0.5523
C 1.1335 -0.7130 0.6942
H -0.5839 4.1841 0.1924
H 2.6080 0.9311 -0.9875
H -0.1390 -3.6594 0.9722
H -1.6035 0.9686 1.3526
H -2.2992 2.1525 -3.1628
C 1.3153 -0.7621 -0.8492
H -2.8051 -0.3233 1.3128
C -0.4188 1.3953 -2.4644
C 0.5425 2.5328 -0.5844
SMILES: C[Si](C)(C)[C@H]1C(=O)N[C@@H]1Cc1ccccc1

32
C12H16ClNOSi
C 2.6551 1.9261 1.6663
C 1.0358 1.9161 -0.1007
H 2.8972 -0.9069 -0.1497
H 1.2763 3.5252 1.3126
C -2.1606 0.6335 0.6062
H 1.6026 -0.6261 -2.2026
Si -1.3998 -1.0238 0.2154
N 0.0025 0.7451 -2.5496
C 1.4773 0.6625 -0.5144
H -1.4142 1.3701 0.9002
O -2.1240 -0.1150 -3.0960
H 0.2057 -2.5249 1.3681
H 3.9395 0.2157 1.7960
C 3.1241 0.6818 1.2631
H -0.9017 -1.7670 2.5097
H -2.7126 1.0213 -0.2515
C -0.4279 -0.9588 -1.4102
H 0.4561 -0.8472 1.8591
H -2.3481 -3.2571 -0.3034
H -2.8651 0.5248 1.4332
C 2.5334 0.0616 0.1705
C -2.7544 -2.2643 -0.1039
C 0.8382 -0.0644 -1.6614
Cl 3.3880 2.7122 3.0230
H 0.2667 1.3905 -3.2768
H 0.2289 2.3974 -0.6353
C -0.3025 -1.5909 1.6144
C 1.6183 2.5527 0.9903
H -3.4234 -2.3429 0.7544
H -0.2852 -1.9838 -1.7594
H -3.3450 -1.9624 -0.9702
C -1.0811 -0.1012 -2.4977
SMILES: C[Si](C)(C)[C@H]1C(=O)N[C@H]1c1ccc(Cl)cc1

32
C12H16ClNOSi
C -2.6858 0.0670 1.0839
C -3.8476 -0.6941 1.0969
C 0.5997 0.2797 0.7547
C -2.2536 -0.6147 -1.1768
H 3.6477 1.4357 -1.5463
H -4.4790 -0.7288 1.9723
H -2.4077 0.6372 1.9599
H 2.8750 2.3542 -0.2540
H 1.1621 -1.0815 -2.1442
Cl -5.6492 -2.3614 -0.0299
C 3.4957 -0.5349 1.0954
H -1.6378 -0.5807 -2.0669
H 3.2172 -1.4691 1.5851
C -1.8777 0.1138 -0.0509
C -3.4107 -1.3849 -1.1782
C 1.9346 -1.3670 -1.4279
H 2.8475 -1.5691 -1.9905
Si 2.2193 -0.0262 -0.1593
H -0.3183 1.1335 -1.0892
H 1.9619 1.9149 -1.7013
H 4.4731 -0.6775 0.6326
C -0.5914 0.8858 -0.0604
H -3.7040 -1.9479 -2.0517
H 1.6218 -2.2983 -0.9535
H 3.5882 0.2333 1.8642
C 2.7163 1.5676 -0.9934
C -4.1990 -1.4159 -0.0369
N -0.5224 2.0426 0.8339
H 0.3066 -0.5807 1.3582
H -0.8852 2.9770 0.7300
O 1.2360 2.0972 2.4038
C 0.5667 1.5932 1.5405
SMILES: C[Si](C)(C)[C@H]1C(=O)N[C@@H]1c1ccc(Cl)cc1